## Enthalpies of homolysis (calculated, isolated molecules, 298.15 K, from a machine-learned potential, ±3 kJ/mol)

### O=[N+]([O-])c1ccc(-c2cc(CO)[nH]n2)cc1

| bond | radicals formed | enthalpy of homolysis (kJ/mol) |
| --- | --- | --- |
| C-N | O=[N+][O-] + OCc1cc(-c2cc[c]cc2)n[nH]1 | 312 |
| C-O | [CH2]c1cc(-c2ccc([N+](=O)[O-])cc2)n[nH]1 + hydroxyl radical, [OH] | 341 |
| C-H | O=[N+]([O-])c1ccc(-c2cc([CH]O)[nH]n2)cc1 + hydrogen atom, [H] | 353 |
| N-H | O=[N+]([O-])c1ccc(C2=N[N]C(CO)=C2)cc1 + hydrogen atom, [H] | 428 |
| O-H | [O]Cc1cc(-c2ccc([N+](=O)[O-])cc2)n[nH]1 + hydrogen atom, [H] | 442 |
| C-C | O=[N+]([O-])c1ccc(-c2c[c][nH]n2)cc1 + [CH2]O | 450 |
| C-H | O=[N+]([O-])c1c[c]c(-c2cc(CO)[nH]n2)cc1 + hydrogen atom, [H] | 474 |
| C-H | O=[N+]([O-])c1[c]cc(-c2cc(CO)[nH]n2)cc1 + hydrogen atom, [H] | 483 |
| C-H | O=[N+]([O-])c1ccc(-c2[c]c(CO)[nH]n2)cc1 + hydrogen atom, [H] | 503 |
| C-C | O=[N+]([O-])c1cc[c]cc1 + OCc1c[c]n[nH]1 | 525 |

### O=C(CCc1ccccc1)OCC(F)(F)F

| bond | radicals formed | enthalpy of homolysis (kJ/mol) |
| --- | --- | --- |
| C-C | [CH2]C(=O)OCC(F)(F)F + benzyl radical, [CH2]c1ccccc1 | 313 |
| C-O | [O]C(=O)CCc1ccccc1 + [CH2]C(F)(F)F | 369 |
| C-H | O=C(C[CH]c1ccccc1)OCC(F)(F)F + hydrogen atom, [H] | 372 |
| C-H | O=C([CH]Cc1ccccc1)OCC(F)(F)F + hydrogen atom, [H] | 397 |
| C-C | O=[C]OCC(F)(F)F + [CH2]Cc1ccccc1 | 403 |
| C-C | [CH2]OC(=O)CCc1ccccc1 + F[C](F)F | 404 |
| C-H | O=C(CCc1ccccc1)O[CH]C(F)(F)F + hydrogen atom, [H] | 417 |
| C-O | O=[C]CCc1ccccc1 + [O]CC(F)(F)F | 419 |
| C-C | [CH2]CC(=O)OCC(F)(F)F + phenyl radical, [c]1ccccc1 | 431 |
| C-H | O=C(CCc1[c]cccc1)OCC(F)(F)F + hydrogen atom, [H] | 470 |
| C-H | O=C(CCc1c[c]ccc1)OCC(F)(F)F + hydrogen atom, [H] | 471 |
| C-H | O=C(CCc1cc[c]cc1)OCC(F)(F)F + hydrogen atom, [H] | 473 |
| C-F | O=C(CCc1ccccc1)OC[C](F)F + fluorine atom, [F] | 531 |

### CS(=O)(=O)c1ccc(Cl)nc1

| bond | radicals formed | enthalpy of homolysis (kJ/mol) |
| --- | --- | --- |
| C-S | methyl radical, [CH3] + O=[S](=O)c1ccc(Cl)nc1 | 303 |
| C-S | C[S](=O)=O + Clc1cc[c]cn1 | 344 |
| C-Cl | CS(=O)(=O)c1cc[c]nc1 + chlorine atom, [Cl] | 388 |
| C-H | [CH2]S(=O)(=O)c1ccc(Cl)nc1 + hydrogen atom, [H] | 437 |
| C-H | CS(=O)(=O)c1[c]nc(Cl)cc1 + hydrogen atom, [H] | 458 |
| C-H | CS(=O)(=O)c1[c]cc(Cl)nc1 + hydrogen atom, [H] | 479 |
| C-H | CS(=O)(=O)c1c[c]c(Cl)nc1 + hydrogen atom, [H] | 481 |